## Calculated bond lengths and angles (gas phase, atoms numbered as in the SMILES, hydrogens last)

### CC(=O)NC(=O)NC(N)=O

| bond | length (Å) |
| --- | --- |
| C1-C2 | 1.504 |
| C2=O3 | 1.214 |
| C2-N4 | 1.381 |
| N4-C5 | 1.402 |
| C5=O6 | 1.217 |
| C5-N7 | 1.356 |
| N7-C8 | 1.414 |
| C8-N9 | 1.346 |
| C8=O10 | 1.211 |
| C1-H11 | 1.090 |
| C1-H12 | 1.089 |
| C1-H13 | 1.084 |
| N4-H14 | 1.006 |
| N7-H15 | 1.015 |
| N9-H16 | 1.006 |
| N9-H17 | 1.001 |

| angle | value (degrees) |
| --- | --- |
| C1-C2-O3 | 123.1 |
| C1-C2-N4 | 113.8 |
| O3-C2-N4 | 123.1 |
| C2-N4-C5 | 129.7 |
| N4-C5-O6 | 118.4 |
| N4-C5-N7 | 115.1 |
| O6-C5-N7 | 126.5 |
| C5-N7-C8 | 127.6 |
| N7-C8-N9 | 115.7 |
| N7-C8-O10 | 118.8 |
| N9-C8-O10 | 125.6 |

### C(=N/c1ccccc1)/N1CNC[C@@H]2CCCC[C@H]21

| bond | length (Å) |
| --- | --- |
| C1=N2 | 1.281 |
| N2-C3 | 1.400 |
| C3:C4 | 1.398 |
| C4:C5 | 1.389 |
| C5:C6 | 1.392 |
| C6:C7 | 1.390 |
| C7:C8 | 1.390 |
| C1-N9 | 1.370 |
| N9-C10 | 1.464 |
| C10-N11 | 1.443 |
| N11-C12 | 1.457 |
| C12-C13 | 1.530 |
| C13-C14 | 1.525 |
| C14-C15 | 1.524 |
| C15-C16 | 1.525 |
| C16-C17 | 1.526 |
| C17-C18 | 1.521 |
| C8:C3 | 1.398 |
| C18-N9 | 1.469 |
| C18-C13 | 1.534 |
| C1-H19 | 1.083 |
| C4-H20 | 1.081 |
| C5-H21 | 1.081 |
| C6-H22 | 1.080 |
| C7-H23 | 1.081 |
| C8-H24 | 1.083 |
| C10-H25 | 1.082 |
| C10-H26 | 1.093 |
| N11-H27 | 1.013 |
| C12-H28 | 1.090 |
| C12-H29 | 1.096 |
| C13-H30 | 1.098 |
| C14-H31 | 1.096 |
| C14-H32 | 1.092 |
| C15-H33 | 1.094 |
| C15-H34 | 1.091 |
| C16-H35 | 1.090 |
| C16-H36 | 1.094 |
| C17-H37 | 1.093 |
| C17-H38 | 1.091 |
| C18-H39 | 1.099 |

| angle | value (degrees) |
| --- | --- |
| N2-C1-N9 | 133.0 |
| C1-N2-C3 | 125.4 |
| N2-C3-C4 | 120.5 |
| N2-C3-C8 | 120.4 |
| C4-C3-C8 | 118.9 |
| C3-C4-C5 | 120.3 |
| C4-C5-C6 | 120.6 |
| C5-C6-C7 | 119.2 |
| C6-C7-C8 | 120.5 |
| C7-C8-C3 | 120.4 |
| C1-N9-C10 | 124.0 |
| C1-N9-C18 | 120.2 |
| C10-N9-C18 | 110.7 |
| N9-C10-N11 | 114.1 |

### C(=N\c1ccccc1)/N1CNC[C@@H]2CCCC[C@@H]21

| bond | length (Å) |
| --- | --- |
| C1=N2 | 1.283 |
| N2-C3 | 1.403 |
| C3:C4 | 1.398 |
| C4:C5 | 1.387 |
| C5:C6 | 1.393 |
| C6:C7 | 1.389 |
| C7:C8 | 1.391 |
| C1-N9 | 1.353 |
| N9-C10 | 1.442 |
| C10-N11 | 1.452 |
| N11-C12 | 1.463 |
| C12-C13 | 1.524 |
| C13-C14 | 1.529 |
| C14-C15 | 1.526 |
| C15-C16 | 1.524 |
| C16-C17 | 1.524 |
| C17-C18 | 1.529 |
| C8:C3 | 1.399 |
| C18-N9 | 1.458 |
| C18-C13 | 1.533 |
| C1-H19 | 1.093 |
| C4-H20 | 1.081 |
| C5-H21 | 1.081 |
| C6-H22 | 1.080 |
| C7-H23 | 1.081 |
| C8-H24 | 1.082 |
| C10-H25 | 1.103 |
| C10-H26 | 1.089 |
| N11-H27 | 1.012 |
| C12-H28 | 1.090 |
| C12-H29 | 1.100 |
| C13-H30 | 1.092 |
| C14-H31 | 1.092 |
| C14-H32 | 1.093 |
| C15-H33 | 1.091 |
| C15-H34 | 1.093 |
| C16-H35 | 1.091 |
| C16-H36 | 1.094 |
| C17-H37 | 1.090 |
| C17-H38 | 1.093 |
| C18-H39 | 1.091 |

| angle | value (degrees) |
| --- | --- |
| N2-C1-N9 | 123.0 |
| C1-N2-C3 | 117.1 |
| N2-C3-C4 | 118.3 |
| N2-C3-C8 | 122.9 |
| C4-C3-C8 | 118.8 |
| C3-C4-C5 | 120.5 |
| C4-C5-C6 | 120.5 |
| C5-C6-C7 | 119.3 |
| C6-C7-C8 | 120.4 |
| C7-C8-C3 | 120.4 |
| C1-N9-C10 | 120.3 |
| C1-N9-C18 | 120.1 |
| C10-N9-C18 | 117.2 |
| N9-C10-N11 | 109.2 |

### F[C@@H]1CNC[C@@H](O[C@@H]2CC[C@H]3CCCCC[C@H]3NC2)C1

| bond | length (Å) |
| --- | --- |
| F1-C2 | 1.402 |
| C2-C3 | 1.517 |
| C3-N4 | 1.454 |
| N4-C5 | 1.458 |
| C5-C6 | 1.522 |
| C6-O7 | 1.417 |
| O7-C8 | 1.430 |
| C8-C9 | 1.522 |
| C9-C10 | 1.527 |
| C10-C11 | 1.532 |
| C11-C12 | 1.535 |
| C12-C13 | 1.531 |
| C13-C14 | 1.528 |
| C14-C15 | 1.525 |
| C15-C16 | 1.528 |
| C16-C17 | 1.536 |
| C17-N18 | 1.466 |
| N18-C19 | 1.454 |
| C6-C20 | 1.525 |
| C20-C2 | 1.515 |
| C19-C8 | 1.524 |
| C17-C11 | 1.542 |
| C2-H21 | 1.091 |
| C3-H22 | 1.093 |
| C3-H23 | 1.089 |
| N4-H24 | 1.012 |
| C5-H25 | 1.093 |
| C5-H26 | 1.089 |
| C6-H27 | 1.096 |
| C8-H28 | 1.097 |
| C9-H29 | 1.091 |
| C9-H30 | 1.092 |
| C10-H31 | 1.095 |
| C10-H32 | 1.093 |
| C11-H33 | 1.097 |
| C12-H34 | 1.092 |
| C12-H35 | 1.095 |
| C13-H36 | 1.094 |
| C13-H37 | 1.091 |
| C14-H38 | 1.092 |
| C14-H39 | 1.094 |
| C15-H40 | 1.094 |
| C15-H41 | 1.092 |
| C16-H42 | 1.094 |
| C16-H43 | 1.090 |
| C17-H44 | 1.093 |
| N18-H45 | 1.012 |
| C19-H46 | 1.090 |
| C19-H47 | 1.093 |
| C20-H48 | 1.093 |
| C20-H49 | 1.090 |

| angle | value (degrees) |
| --- | --- |
| F1-C2-C3 | 107.9 |
| F1-C2-C20 | 108.3 |
| C3-C2-C20 | 111.7 |
| C2-C3-N4 | 113.7 |
| C3-N4-C5 | 112.0 |
| N4-C5-C6 | 113.3 |
| C5-C6-O7 | 107.5 |
| C5-C6-C20 | 110.2 |
| O7-C6-C20 | 110.7 |
| C6-O7-C8 | 114.8 |
| O7-C8-C9 | 105.6 |
| O7-C8-C19 | 110.2 |
| C9-C8-C19 | 114.0 |
| C8-C9-C10 | 115.5 |

### F[C@@H]1CNC[C@@H](O[C@H]2CC[C@@H]3CCCCC[C@H]3NC2)C1

| bond | length (Å) |
| --- | --- |
| F1-C2 | 1.403 |
| C2-C3 | 1.516 |
| C3-N4 | 1.454 |
| N4-C5 | 1.459 |
| C5-C6 | 1.527 |
| C6-O7 | 1.418 |
| O7-C8 | 1.423 |
| C8-C9 | 1.521 |
| C9-C10 | 1.530 |
| C10-C11 | 1.535 |
| C11-C12 | 1.537 |
| C12-C13 | 1.527 |
| C13-C14 | 1.530 |
| C14-C15 | 1.528 |
| C15-C16 | 1.527 |
| C16-C17 | 1.528 |
| C17-N18 | 1.461 |
| N18-C19 | 1.455 |
| C6-C20 | 1.522 |
| C20-C2 | 1.513 |
| C19-C8 | 1.523 |
| C17-C11 | 1.538 |
| C2-H21 | 1.091 |
| C3-H22 | 1.093 |
| C3-H23 | 1.089 |
| N4-H24 | 1.012 |
| C5-H25 | 1.093 |
| C5-H26 | 1.089 |
| C6-H27 | 1.096 |
| C8-H28 | 1.099 |
| C9-H29 | 1.090 |
| C9-H30 | 1.092 |
| C10-H31 | 1.096 |
| C10-H32 | 1.092 |
| C11-H33 | 1.096 |
| C12-H34 | 1.093 |
| C12-H35 | 1.092 |
| C13-H36 | 1.092 |
| C13-H37 | 1.092 |
| C14-H38 | 1.091 |
| C14-H39 | 1.093 |
| C15-H40 | 1.093 |
| C15-H41 | 1.091 |
| C16-H42 | 1.095 |
| C16-H43 | 1.094 |
| C17-H44 | 1.105 |
| N18-H45 | 1.009 |
| C19-H46 | 1.089 |
| C19-H47 | 1.098 |
| C20-H48 | 1.093 |
| C20-H49 | 1.090 |

| angle | value (degrees) |
| --- | --- |
| F1-C2-C3 | 107.8 |
| F1-C2-C20 | 108.3 |
| C3-C2-C20 | 111.8 |
| C2-C3-N4 | 113.6 |
| C3-N4-C5 | 111.9 |
| N4-C5-C6 | 113.4 |
| C5-C6-O7 | 110.9 |
| C5-C6-C20 | 110.0 |
| O7-C6-C20 | 107.5 |
| C6-O7-C8 | 115.4 |
| O7-C8-C9 | 112.2 |
| O7-C8-C19 | 106.8 |
| C9-C8-C19 | 111.9 |
| C8-C9-C10 | 113.3 |

### F[C@@H]1CNC[C@H](O[C@@H]2CC[C@@H]3CCCCC[C@@H]3NC2)C1

| bond | length (Å) |
| --- | --- |
| F1-C2 | 1.397 |
| C2-C3 | 1.518 |
| C3-N4 | 1.454 |
| N4-C5 | 1.456 |
| C5-C6 | 1.522 |
| C6-O7 | 1.416 |
| O7-C8 | 1.432 |
| C8-C9 | 1.519 |
| C9-C10 | 1.526 |
| C10-C11 | 1.532 |
| C11-C12 | 1.529 |
| C12-C13 | 1.527 |
| C13-C14 | 1.540 |
| C14-C15 | 1.526 |
| C15-C16 | 1.547 |
| C16-C17 | 1.530 |
| C17-N18 | 1.459 |
| N18-C19 | 1.449 |
| C6-C20 | 1.529 |
| C20-C2 | 1.519 |
| C19-C8 | 1.529 |
| C17-C11 | 1.549 |
| C2-H21 | 1.092 |
| C3-H22 | 1.094 |
| C3-H23 | 1.089 |
| N4-H24 | 1.013 |
| C5-H25 | 1.089 |
| C5-H26 | 1.094 |
| C6-H27 | 1.098 |
| C8-H28 | 1.096 |
| C9-H29 | 1.093 |
| C9-H30 | 1.094 |
| C10-H31 | 1.092 |
| C10-H32 | 1.094 |
| C11-H33 | 1.097 |
| C12-H34 | 1.094 |
| C12-H35 | 1.093 |
| C13-H36 | 1.093 |
| C13-H37 | 1.092 |
| C14-H38 | 1.091 |
| C14-H39 | 1.090 |
| C15-H40 | 1.092 |
| C15-H41 | 1.090 |
| C16-H42 | 1.094 |
| C16-H43 | 1.090 |
| C17-H44 | 1.093 |
| N18-H45 | 1.012 |
| C19-H46 | 1.093 |
| C19-H47 | 1.092 |
| C20-H48 | 1.091 |
| C20-H49 | 1.094 |

| angle | value (degrees) |
| --- | --- |
| F1-C2-C3 | 108.1 |
| F1-C2-C20 | 109.3 |
| C3-C2-C20 | 112.3 |
| C2-C3-N4 | 114.1 |
| C3-N4-C5 | 111.0 |
| N4-C5-C6 | 113.3 |
| C5-C6-O7 | 106.2 |
| C5-C6-C20 | 110.2 |
| O7-C6-C20 | 112.6 |
| C6-O7-C8 | 115.4 |
| O7-C8-C9 | 107.8 |
| O7-C8-C19 | 108.2 |
| C9-C8-C19 | 114.6 |
| C8-C9-C10 | 114.7 |